Conformers, computed (gas phase, atoms numbered as in the SMILES, hydrogens last, from a machine-learned potential, ±0.4 kJ/mol):

CSC/C=C\C(=O)CO

conformer	shape	energy above the lowest (kJ/mol)
1	C1-S2-C3-C4 69°; S2-C3-C4-C5 -106°; C4-C5-C6-O7 3°; C5-C6-C8-O9 -180°; C6-C8-O9-H19 0°; hydrogen bond O9-H···O7 2.01 Å	0.0
2	C1-S2-C3-C4 -76°; S2-C3-C4-C5 -145°; C4-C5-C6-O7 -10°; C5-C6-C8-O9 180°; C6-C8-O9-H19 1°; hydrogen bond O9-H···O7 2.01 Å	10.5
3	C1-S2-C3-C4 -175°; S2-C3-C4-C5 -125°; C4-C5-C6-O7 -7°; C5-C6-C8-O9 180°; C6-C8-O9-H19 1°; hydrogen bond O9-H···O7 2.01 Å	10.8

Cc1ccc(CC(=O)CCO)cc1

conformer	shape	energy above the lowest (kJ/mol)
1	C4-C5-C6-C7 -111°; C5-C6-C7-O8 -103°; C6-C7-C9-C10 -168°; C7-C9-C10-O11 -65°; C9-C10-O11-H25 64°; hydrogen bond O11-H···O8 2.14 Å	0.0
2	C4-C5-C6-C7 -63°; C5-C6-C7-O8 101°; C6-C7-C9-C10 169°; C7-C9-C10-O11 64°; C9-C10-O11-H25 -64°; hydrogen bond O11-H···O8 2.13 Å	0.1
3	C4-C5-C6-C7 70°; C5-C6-C7-O8 -121°; C6-C7-C9-C10 171°; C7-C9-C10-O11 64°; C9-C10-O11-H25 -64°; hydrogen bond O11-H···O8 2.13 Å	1.6
4	C4-C5-C6-C7 107°; C5-C6-C7-O8 14°; C6-C7-C9-C10 -172°; C7-C9-C10-O11 -64°; C9-C10-O11-H25 65°; hydrogen bond O11-H···O8 2.14 Å	5.5
5	C4-C5-C6-C7 -92°; C5-C6-C7-O8 -8°; C6-C7-C9-C10 -179°; C7-C9-C10-O11 -63°; C9-C10-O11-H25 67°; hydrogen bond O11-H···O8 2.17 Å	6.0

F[C@H](C[C@H]1CO1)Oc1ccccc1

conformer	shape	energy above the lowest (kJ/mol)
1	F1-C2-C3-C4 173°; C2-C3-C4-C5 -141°; F1-C2-O7-C8 -78°; C2-O7-C8-C9 -163°	0.0
2	F1-C2-C3-C4 -64°; C2-C3-C4-C5 91°; F1-C2-O7-C8 -77°; C2-O7-C8-C9 -161°	4.3
3	F1-C2-C3-C4 179°; C2-C3-C4-C5 -132°; F1-C2-O7-C8 -90°; C2-O7-C8-C9 119°	4.6
4	F1-C2-C3-C4 60°; C2-C3-C4-C5 93°; F1-C2-O7-C8 -78°; C2-O7-C8-C9 21°	4.7
5	F1-C2-C3-C4 173°; C2-C3-C4-C5 93°; F1-C2-O7-C8 -77°; C2-O7-C8-C9 17°	4.7

F[C@H](C[C@@H]1CO1)Oc1ccccc1

conformer	shape	energy above the lowest (kJ/mol)
1	F1-C2-C3-C4 61°; C2-C3-C4-C5 142°; F1-C2-O7-C8 -78°; C2-O7-C8-C9 -162°	0.0
2	F1-C2-C3-C4 177°; C2-C3-C4-C5 -89°; F1-C2-O7-C8 -79°; C2-O7-C8-C9 -160°	3.4
3	F1-C2-C3-C4 162°; C2-C3-C4-C5 23°; F1-C2-O7-C8 -79°; C2-O7-C8-C9 19°	3.5
4	F1-C2-C3-C4 -61°; C2-C3-C4-C5 -95°; F1-C2-O7-C8 -78°; C2-O7-C8-C9 -160°	4.2
5	F1-C2-C3-C4 62°; C2-C3-C4-C5 -90°; F1-C2-O7-C8 -77°; C2-O7-C8-C9 19°	4.9

O=C(C/C=N/[C@H]1CCCC[C@H]2CCSC[C@H]21)c1cc(S)ccn1

conformer	shape	energy above the lowest (kJ/mol)
1	O1-C2-C3-C4 -80°; C2-C3-C4-N5 -118°; C4-N5-C6-C7 118°; O1-C2-C17-C18 13°; C18-C19-S20-H45 -179°; C10 on C11 equatorial; C6 on C16 axial	0.0
2	O1-C2-C3-C4 124°; C2-C3-C4-N5 -59°; C4-N5-C6-C7 107°; O1-C2-C17-C18 -12°; C18-C19-S20-H45 -173°	3.9
3	O1-C2-C3-C4 -3°; C2-C3-C4-N5 -121°; C4-N5-C6-C7 111°; O1-C2-C17-C18 4°; C18-C19-S20-H45 179°; C10 on C11 axial; C6 on C16 equatorial	6.8
4	O1-C2-C3-C4 1°; C2-C3-C4-N5 122°; C4-N5-C6-C7 113°; O1-C2-C17-C18 -3°; C18-C19-S20-H45 1°; C10 on C11 equatorial; C6 on C16 axial	6.9
5	O1-C2-C3-C4 -14°; C2-C3-C4-N5 -131°; C4-N5-C6-C7 111°; O1-C2-C17-C18 6°; C18-C19-S20-H45 1°; C10 on C11 equatorial; C6 on C16 axial	10.7

O=C(C/C=N\[C@H]1CCCC[C@H]2CCSC[C@@H]21)c1cc(S)ccn1

conformer	shape	energy above the lowest (kJ/mol)
1	O1-C2-C3-C4 -116°; C2-C3-C4-N5 73°; C4-N5-C6-C7 111°; O1-C2-C17-C18 8°; C18-C19-S20-H45 4°	0.0
2	O1-C2-C3-C4 15°; C2-C3-C4-N5 141°; C4-N5-C6-C7 137°; O1-C2-C17-C18 -2°; C18-C19-S20-H45 -1°; C10 on C11 equatorial; C6 on C16 equatorial	3.7
3	O1-C2-C3-C4 -7°; C2-C3-C4-N5 -139°; C4-N5-C6-C7 89°; O1-C2-C17-C18 1°; C18-C19-S20-H45 1°; C10 on C11 equatorial; C6 on C16 equatorial	3.8
4	O1-C2-C3-C4 1°; C2-C3-C4-N5 -140°; C4-N5-C6-C7 88°; O1-C2-C17-C18 1°; C18-C19-S20-H45 1°	7.3
5	O1-C2-C3-C4 7°; C2-C3-C4-N5 -117°; C4-N5-C6-C7 123°; O1-C2-C17-C18 -1°; C18-C19-S20-H45 0°	10.6